# Enthalpies of isomers of C7H9F3O (calculated, isolated molecules, 298.15 K, machine-learned potential, ±0.009 eV)

isomer	relative enthalpy (eV)
C=C(/C=C/C(F)(F)F)CCO	0.000
C=C(/C=C\C(F)(F)F)CCO	0.196